## Calculated geometry (gas phase, Å, at the energy minimum)

### OB(O)[C@]1(/N=C/n2ccnc2)CNC[C@@H](C(F)F)C1, C10H15BF2N4O2

34
C10H15BF2N4O2
O 2.3272 -1.4091 -0.2305
B 1.2939 -1.2533 0.6479
O 1.2629 -1.9977 1.7775
C 0.1032 -0.2393 0.2798
N 0.4449 0.9532 -0.5024
C 1.6265 1.3971 -0.4719
N 1.9664 2.5617 -1.1586
C 1.1426 3.3730 -1.9136
C 1.9475 4.3703 -2.3750
N 3.2479 4.2042 -1.9300
C 3.2195 3.1171 -1.2104
C -0.6060 0.2759 1.5427
N -1.1631 -0.8540 2.2924
C -2.2385 -1.5052 1.5397
C -1.6540 -2.0883 0.2585
C -2.7141 -2.7609 -0.5768
F -3.3117 -3.7577 0.1326
F -3.6967 -1.8829 -0.9190
C -0.9485 -1.0018 -0.5522
H 2.9313 -2.0935 0.0691
H 0.4372 -1.7956 2.2664
H 2.4719 0.9498 0.0469
H 0.1000 3.1488 -2.0313
H 1.6766 5.2013 -3.0012
H 4.0565 2.6696 -0.7013
H 0.1047 0.8018 2.1814
H -1.3804 0.9901 1.2329
H -1.5240 -0.5259 3.1782
H -2.6714 -2.2925 2.1533
H -3.0311 -0.7937 1.2793
H -0.9427 -2.8741 0.5271
H -2.3216 -3.1932 -1.4969
H -0.4745 -1.4270 -1.4399
H -1.6825 -0.2682 -0.8945

Rotational constants (GHz): 0.724, 0.178, 0.161

### COC(=O)c1cc(Cl)cc(N)n1, C7H7ClN2O2

19
C7H7ClN2O2
C -3.4013 -1.1587 0.7144
O -2.0017 -0.9924 0.4637
C -1.6330 0.2716 0.2715
O -2.3910 1.2110 0.3005
C -0.1631 0.4207 0.0111
C 0.3148 1.7033 -0.2014
C 1.6784 1.8257 -0.4473
Cl 2.3604 3.3849 -0.7254
C 2.4916 0.7140 -0.4675
C 1.8910 -0.5354 -0.2391
N 2.6524 -1.6804 -0.1961
N 0.5895 -0.6827 -0.0074
H -3.6922 -0.6110 1.6069
H -3.9813 -0.7960 -0.1300
H -3.5444 -2.2238 0.8519
H -0.3498 2.5508 -0.1773
H 3.5526 0.8037 -0.6463
H 3.5113 -1.6774 -0.7156
H 2.1158 -2.5279 -0.2667

Rotational constants (GHz): 1.295, 0.503, 0.363